Conformers, computed (isolated molecules, atoms numbered as in the SMILES, hydrogens last, ±0.1 kcal/mol)

C[S@](=O)C(=O)CC(=O)C#N:

conformer: shape | energy above the lowest (kcal/mol)
- 1: C1-S2-C4-O5 -63°; S2-C4-C6-C7 -60°; C4-C6-C7-O8 -43° | 0.00
- 2: C1-S2-C4-O5 -63°; S2-C4-C6-C7 56°; C4-C6-C7-O8 37° | 1.53
- 3: C1-S2-C4-O5 -51°; S2-C4-C6-C7 -58°; C4-C6-C7-O8 152° | 1.65
- 4: C1-S2-C4-O5 -63°; S2-C4-C6-C7 -165°; C4-C6-C7-O8 -116° | 2.12
- 5: C1-S2-C4-O5 -60°; S2-C4-C6-C7 178°; C4-C6-C7-O8 106° | 2.55

C[S@](=O)C(=O)CC(=O)CC(=O)O:

- 1: C1-S2-C4-O5 -62°; S2-C4-C6-C7 -63°; C4-C6-C7-O8 -40°; C6-C7-C9-C10 56°; C7-C9-C10-O11 -6° | 0.00
- 2: C1-S2-C4-O5 -60°; S2-C4-C6-C7 -63°; C4-C6-C7-O8 -38°; C6-C7-C9-C10 166°; C7-C9-C10-O11 -167°; hydrogen bond O12-H···O8 1.76 Å | 1.53
- 3: C1-S2-C4-O5 -64°; S2-C4-C6-C7 -62°; C4-C6-C7-O8 -43°; C6-C7-C9-C10 74°; C7-C9-C10-O11 141° | 1.59
- 4: C1-S2-C4-O5 -60°; S2-C4-C6-C7 -169°; C4-C6-C7-O8 -132°; C6-C7-C9-C10 41°; C7-C9-C10-O11 -41° | 2.11
- 5: C1-S2-C4-O5 -63°; S2-C4-C6-C7 -176°; C4-C6-C7-O8 -99°; C6-C7-C9-C10 -44°; C7-C9-C10-O11 63° | 2.85

C[S@](=O)C(=O)CC(=O)CF:

- 1: C1-S2-C4-O5 -62°; S2-C4-C6-C7 -63°; C4-C6-C7-O8 -38°; C6-C7-C9-F10 17° | 0.00
- 2: C1-S2-C4-O5 -62°; S2-C4-C6-C7 56°; C4-C6-C7-O8 35°; C6-C7-C9-F10 -21° | 1.42
- 3: C1-S2-C4-O5 -63°; S2-C4-C6-C7 -65°; C4-C6-C7-O8 -39°; C6-C7-C9-F10 174° | 1.68
- 4: C1-S2-C4-O5 -66°; S2-C4-C6-C7 -160°; C4-C6-C7-O8 -120°; C6-C7-C9-F10 9° | 2.09

C[S@](=O)C(=O)CC(=O)Cc1ccccc1:

- 1: C1-S2-C4-O5 -62°; S2-C4-C6-C7 -66°; C4-C6-C7-O8 -37°; C6-C7-C9-C10 50°; C7-C9-C10-C11 -108° | 0.00
- 2: C1-S2-C4-O5 -63°; S2-C4-C6-C7 -64°; C4-C6-C7-O8 -40°; C6-C7-C9-C10 8°; C7-C9-C10-C11 -88° | 0.21
- 3: C1-S2-C4-O5 -63°; S2-C4-C6-C7 -63°; C4-C6-C7-O8 -38°; C6-C7-C9-C10 -174°; C7-C9-C10-C11 77° | 0.56

C[S@](=O)C(=O)CC(=O)S(C)(=O)=O:

- 1: C1-S2-C4-O5 -48°; S2-C4-C6-C7 -44°; C4-C6-C7-O8 132°; C6-C7-S9-C10 148° | 0.00
- 2: C1-S2-C4-O5 -61°; S2-C4-C6-C7 -57°; C4-C6-C7-O8 -44°; C6-C7-S9-C10 -141° | 1.14
- 3: C1-S2-C4-O5 -72°; S2-C4-C6-C7 36°; C4-C6-C7-O8 -137°; C6-C7-S9-C10 -147° | 1.20
- 4: C1-S2-C4-O5 -69°; S2-C4-C6-C7 51°; C4-C6-C7-O8 43°; C6-C7-S9-C10 139° | 2.42

C[S@](=O)C(=O)CC(=O)[Si](C)(C)C:

- 1: C1-S2-C4-O5 -61°; S2-C4-C6-C7 -63°; C4-C6-C7-O8 -44°; C6-C7-Si9-C10 -136° | 0.00
- 2: C1-S2-C4-O5 -61°; S2-C4-C6-C7 -68°; C4-C6-C7-O8 -31°; C6-C7-Si9-C10 169° | 1.35
- 3: C1-S2-C4-O5 -61°; S2-C4-C6-C7 -70°; C4-C6-C7-O8 -30°; C6-C7-Si9-C10 30° | 1.45
- 4: C1-S2-C4-O5 -63°; S2-C4-C6-C7 57°; C4-C6-C7-O8 43°; C6-C7-Si9-C10 132° | 1.78